Electron affinities of radicals, calculated (gas phase, 298.15 K, ±0.5 kcal/mol):

| radical | anion | electron affinity (kcal/mol) |
| --- | --- | --- |
| CC(C)(C[S])c1ccccc1 | CC(C)(C[S-])c1ccccc1 | 50.6 |
| CC(C)(C[S])C(F)(F)F | CC(C)(C[S-])C(F)(F)F | 55.4 |
| CC(C)(C[S])C(N)=O | CC(C)(C[S-])C(N)=O | 61.4 |
| CC(C)(Cc1ccccc1)C([NH])=O | CC(C)(Cc1ccccc1)C([NH-])=O | 69.5 |
| CC(C)(CS)C([NH])=O | CC(C)(CS)C([NH-])=O | 73.9 |
| CC(C)(C[N+](=O)[O-])C([NH])=O | CC(C)(C[N+](=O)[O-])C([NH-])=O | 79.4 |